**Conformers (computed, gas phase, atoms numbered as in the SMILES, hydrogens last, machine-learned potential, ±0.4 kJ/mol)**

NCc1nc2ccc(CO)cc2[nH]1:

| conformer | shape | energy above the lowest (kJ/mol) |
| --- | --- | --- |
| 1 | H14-N1-C2-C3 77°; N1-C2-C3-N4 -154°; C7-C8-C9-O10 -133°; C8-C9-O10-H22 54° | 0.00 |
| 2 | H14-N1-C2-C3 -165°; N1-C2-C3-N4 -154°; C7-C8-C9-O10 -56°; C8-C9-O10-H22 -51° | 0.20 |
| 3 | H14-N1-C2-C3 164°; N1-C2-C3-N4 155°; C7-C8-C9-O10 -61°; C8-C9-O10-H22 -48° | 0.27 |
| 4 | H14-N1-C2-C3 76°; N1-C2-C3-N4 -153°; C7-C8-C9-O10 179°; C8-C9-O10-H22 180° | 3.50 |
| 5 | H14-N1-C2-C3 -165°; N1-C2-C3-N4 -155°; C7-C8-C9-O10 49°; C8-C9-O10-H22 -170° | 6.39 |

Fc1ccc(-c2cccc(/C=C\[C@H]3CO3)c2)cc1:

| conformer | shape | energy above the lowest (kJ/mol) |
| --- | --- | --- |
| 1 | C4-C5-C6-C7 146°; C9-C10-C11-C12 -143°; C11-C12-C13-C14 -176° | 0.00 |
| 2 | C4-C5-C6-C7 -142°; C9-C10-C11-C12 40°; C11-C12-C13-C14 174° | 2.00 |
| 3 | C4-C5-C6-C7 -39°; C9-C10-C11-C12 37°; C11-C12-C13-C14 177° | 2.26 |

C=C[C@H](OC(=O)CCO)c1ccccc1:

| conformer | shape | energy above the lowest (kJ/mol) |
| --- | --- | --- |
| 1 | C1-C2-C3-O4 0°; C2-C3-O4-C5 156°; C3-O4-C5-O6 -2°; O4-C5-C7-C8 -171°; C5-C7-C8-O9 -63°; hydrogen bond O9-H···O6 2.14 Å | 0.00 |
| 2 | C1-C2-C3-O4 132°; C2-C3-O4-C5 156°; C3-O4-C5-O6 -5°; O4-C5-C7-C8 169°; C5-C7-C8-O9 64°; hydrogen bond O9-H···O6 2.12 Å | 0.56 |
| 3 | C1-C2-C3-O4 -122°; C2-C3-O4-C5 159°; C3-O4-C5-O6 -1°; O4-C5-C7-C8 -172°; C5-C7-C8-O9 -63°; hydrogen bond O9-H···O6 2.15 Å | 1.96 |
| 4 | C1-C2-C3-O4 -114°; C2-C3-O4-C5 87°; C3-O4-C5-O6 2°; O4-C5-C7-C8 173°; C5-C7-C8-O9 64°; hydrogen bond O9-H···O6 2.16 Å | 2.49 |
| 5 | C1-C2-C3-O4 -2°; C2-C3-O4-C5 155°; C3-O4-C5-O6 -5°; O4-C5-C7-C8 -61°; C5-C7-C8-O9 75° | 6.61 |